Bond lengths and angles (calculated, isolated molecules, atoms numbered as in the SMILES, hydrogens last)

**C(=C/[C@@H]1C[C@@H]2CCC[C@H]2CN1)/[C@@H]1CCSC1**

bond	length (Å)
C1=C2	1.336
C2-C3	1.506
C3-C4	1.536
C4-C5	1.513
C5-C6	1.524
C6-C7	1.550
C7-C8	1.551
C8-C9	1.524
C9-C10	1.517
C10-N11	1.465
C1-C12	1.494
C12-C13	1.529
C13-C14	1.521
C14-S15	1.826
S15-C16	1.823
N11-C3	1.471
C16-C12	1.529
C9-C5	1.524

angle	value (degrees)
C2-C1-C12	125.6
C1-C2-C3	124.9
C2-C3-C4	110.8
C2-C3-N11	109.5
C4-C3-N11	114.0
C3-C4-C5	109.5
C4-C5-C6	119.3
C4-C5-C9	110.7
C6-C5-C9	102.5
C5-C6-C7	104.0
C6-C7-C8	106.0
C7-C8-C9	104.1
C8-C9-C10	119.0
C8-C9-C5	102.5

**C(=C/[C@@H]1C[C@@H]2CCC[C@H]2CN1)/[C@H]1CCSC1**

bond	length (Å)
C1=C2	1.336
C2-C3	1.497
C3-C4	1.534
C4-C5	1.515
C5-C6	1.524
C6-C7	1.550
C7-C8	1.551
C8-C9	1.523
C9-C10	1.512
C10-N11	1.463
C1-C12	1.496
C12-C13	1.529
C13-C14	1.522
C14-S15	1.826
S15-C16	1.822
N11-C3	1.466
C16-C12	1.530
C9-C5	1.524

angle	value (degrees)
C2-C1-C12	127.7
C1-C2-C3	127.4
C2-C3-C4	111.0
C2-C3-N11	108.2
C4-C3-N11	109.3
C3-C4-C5	109.1
C4-C5-C6	119.2
C4-C5-C9	111.0
C6-C5-C9	102.4
C5-C6-C7	104.0
C6-C7-C8	106.0
C7-C8-C9	103.9
C8-C9-C10	119.0
C8-C9-C5	102.3

**C(=C/[C@@H]1C[C@@H]2CCCC[C@H]2CCS1)/[C@@H]1CCCOC1**

bond	length (Å)
C1=C2	1.338
C2-C3	1.500
C3-C4	1.527
C4-C5	1.531
C5-C6	1.529
C6-C7	1.530
C7-C8	1.537
C8-C9	1.523
C9-C10	1.538
C10-C11	1.530
C11-C12	1.524
C12-S13	1.810
C1-C14	1.506
C14-C15	1.537
C15-C16	1.524
C16-C17	1.518
C17-O18	1.418
O18-C19	1.419
S13-C3	1.828
C19-C14	1.524
C10-C5	1.550

angle	value (degrees)
C2-C1-C14	133.2
C1-C2-C3	129.9
C2-C3-C4	109.2
C2-C3-S13	107.3
C4-C3-S13	115.0
C3-C4-C5	118.1
C4-C5-C6	108.7
C4-C5-C10	112.3
C6-C5-C10	110.0
C5-C6-C7	112.4
C6-C7-C8	111.7
C7-C8-C9	110.2
C8-C9-C10	110.8
C9-C10-C11	108.8